## Conformers, computed (isolated molecules, atoms numbered as in the SMILES, hydrogens last, from a machine-learned potential, ±0.1 kcal/mol)

### C[S@](=O)CC(=O)/C=C\CC#N

conformer: shape, energy above the lowest (kcal/mol)
1: C1-S2-C4-C5 54°; S2-C4-C5-O6 -102°; C4-C5-C7-C8 162°; C7-C8-C9-C10 -155°, 0.00
2: C1-S2-C4-C5 50°; S2-C4-C5-O6 -106°; C4-C5-C7-C8 170°; C7-C8-C9-C10 -167°, 0.03
3: C1-S2-C4-C5 -176°; S2-C4-C5-O6 110°; C4-C5-C7-C8 -173°; C7-C8-C9-C10 172°, 1.12

### C[S@](=O)CC(=O)/C=C\CF

1: C1-S2-C4-C5 53°; S2-C4-C5-O6 -105°; C4-C5-C7-C8 174°; C7-C8-C9-F10 -174°, 0.00
2: C1-S2-C4-C5 54°; S2-C4-C5-O6 -103°; C4-C5-C7-C8 171°; C7-C8-C9-F10 -170°, 0.01
3: C1-S2-C4-C5 -175°; S2-C4-C5-O6 113°; C4-C5-C7-C8 -175°; C7-C8-C9-F10 175°, 1.13

19
C[S@](=O)CC(=O)/C=C\CF conformer 1, 0.00 kcal/mol
C -0.605 -1.893 1.831
S 0.125 -2.629 0.365
O 1.566 -2.290 0.383
C -0.678 -1.547 -0.867
C -0.479 -0.079 -0.582
O -1.395 0.586 -0.126
C 0.855 0.484 -0.842
C 1.106 1.796 -0.727
C 0.130 2.855 -0.339
F 0.749 4.091 -0.468
H -0.294 -0.855 1.917
H -0.230 -2.470 2.673
H -1.690 -1.968 1.773
H -1.740 -1.787 -0.864
H -0.221 -1.843 -1.811
H 1.643 -0.204 -1.112
H 2.107 2.160 -0.927
H -0.193 2.743 0.695
H -0.756 2.848 -0.971

19
C[S@](=O)CC(=O)/C=C\CF conformer 2, 0.01 kcal/mol
C -0.943 -1.019 2.366
S -0.219 -2.297 1.335
O 1.248 -2.105 1.373
C -0.811 -1.669 -0.275
C -0.437 -0.227 -0.511
O -1.273 0.652 -0.375
C 0.959 0.057 -0.874
C 1.356 1.274 -1.271
C 0.497 2.486 -1.410
F 1.232 3.472 -2.054
H -2.023 -1.013 2.233
H -0.517 -0.052 2.110
H -0.689 -1.285 3.389
H -1.893 -1.783 -0.288
H -0.346 -2.335 -1.002
H 1.671 -0.753 -0.795
H 2.397 1.433 -1.525
H -0.402 2.293 -1.990
H 0.194 2.871 -0.437

19
C[S@](=O)CC(=O)/C=C\CF conformer 3, 1.13 kcal/mol
C 2.656 -2.464 -0.133
S 1.208 -1.653 -0.817
O 1.702 -0.673 -1.812
C 0.821 -0.713 0.693
C -0.474 0.058 0.541
O -1.446 -0.244 1.210
C -0.492 1.164 -0.431
C -1.552 1.973 -0.562
C -2.826 1.900 0.213
F -3.620 2.981 -0.145
H 2.353 -3.129 0.674
H 3.354 -1.706 0.215
H 3.098 -3.036 -0.944
H 1.667 -0.041 0.844
H 0.717 -1.415 1.518
H 0.382 1.297 -1.054
H -1.519 2.771 -1.293
H -3.376 0.985 -0.004
H -2.654 1.942 1.287

### C[S@](=O)CC(=O)/C=C/CO

1: C1-S2-C4-C5 40°; S2-C4-C5-O6 -98°; C4-C5-C7-C8 -9°; C7-C8-C9-O10 -4°; C8-C9-O10-H20 -68°, 0.00
2: C1-S2-C4-C5 40°; S2-C4-C5-O6 -97°; C4-C5-C7-C8 -10°; C7-C8-C9-O10 -2°; C8-C9-O10-H20 176°, 0.03
3: C1-S2-C4-C5 56°; S2-C4-C5-O6 -102°; C4-C5-C7-C8 180°; C7-C8-C9-O10 -3°; C8-C9-O10-H20 -61°, 0.26
4: C1-S2-C4-C5 56°; S2-C4-C5-O6 -102°; C4-C5-C7-C8 177°; C7-C8-C9-O10 -123°; C8-C9-O10-H20 62°, 1.34
5: C1-S2-C4-C5 180°; S2-C4-C5-O6 107°; C4-C5-C7-C8 -180°; C7-C8-C9-O10 2°; C8-C9-O10-H20 61°, 1.54

### C[S@](=O)CC(=O)/C=C\CO

1: C1-S2-C4-C5 67°; S2-C4-C5-O6 -85°; C4-C5-C7-C8 -126°; C7-C8-C9-O10 106°; C8-C9-O10-H20 -63°; hydrogen bond O10-H···O3 1.97 Å, 0.00
2: C1-S2-C4-C5 50°; S2-C4-C5-O6 -105°; C4-C5-C7-C8 159°; C7-C8-C9-O10 74°; C8-C9-O10-H20 -71°; hydrogen bond O10-H···O6 2.00 Å, 0.19
3: C1-S2-C4-C5 54°; S2-C4-C5-O6 -99°; C4-C5-C7-C8 163°; C7-C8-C9-O10 -26°; C8-C9-O10-H20 59°; hydrogen bond O10-H···O6 1.83 Å, 0.74
4: C1-S2-C4-C5 51°; S2-C4-C5-O6 -105°; C4-C5-C7-C8 175°; C7-C8-C9-O10 -174°; C8-C9-O10-H20 180°, 1.22
5: C1-S2-C4-C5 -178°; S2-C4-C5-O6 105°; C4-C5-C7-C8 -161°; C7-C8-C9-O10 -72°; C8-C9-O10-H20 71°; hydrogen bond O10-H···O6 1.99 Å, 1.53

### C[S@](=O)CC(=O)/C=C/[SiH3]

1: C1-S2-C4-C5 40°; S2-C4-C5-O6 -96°; C4-C5-C7-C8 -11°, 0.00
2: C1-S2-C4-C5 54°; S2-C4-C5-O6 -103°; C4-C5-C7-C8 174°, 0.69
3: C1-S2-C4-C5 -74°; S2-C4-C5-O6 96°; C4-C5-C7-C8 6°, 1.33
4: C1-S2-C4-C5 -72°; S2-C4-C5-O6 9°; C4-C5-C7-C8 -1°, 1.93
5: C1-S2-C4-C5 -73°; S2-C4-C5-O6 10°; C4-C5-C7-C8 179°, 2.35

19
C[S@](=O)CC(=O)/C=C/[SiH3] conformer 1, 0.00 kcal/mol
C 0.737 -1.108 -2.436
S 0.078 0.555 -2.290
O 1.046 1.333 -1.483
C -1.369 0.161 -1.239
C -1.135 -0.863 -0.153
O -1.429 -2.027 -0.359
C -0.528 -0.461 1.133
C 0.039 0.732 1.371
Si 0.889 1.129 2.979
H 1.568 -1.041 -3.132
H -0.033 -1.775 -2.816
H 1.087 -1.441 -1.461
H -2.123 -0.233 -1.919
H -1.684 1.130 -0.856
H -0.534 -1.250 1.876
H 0.057 1.465 0.570
H 0.711 -0.013 3.895
H 2.325 1.366 2.744
H 0.299 2.343 3.574

19
C[S@](=O)CC(=O)/C=C/[SiH3] conformer 2, 0.69 kcal/mol
C 0.100 2.940 0.218
S 1.597 2.078 -0.266
O 1.315 1.405 -1.555
C 1.566 0.801 1.038
C 0.262 0.044 1.083
O -0.557 0.287 1.948
C 0.027 -0.957 0.008
C -1.048 -1.758 0.029
Si -1.400 -3.008 -1.301
H -0.755 2.271 0.152
H -0.009 3.764 -0.483
H 0.215 3.319 1.232
H 2.406 0.152 0.789
H 1.740 1.306 1.987
H 0.754 -0.986 -0.794
H -1.724 -1.634 0.871
H -1.488 -4.358 -0.712
H -2.689 -2.701 -1.951
H -0.311 -2.965 -2.294

19
C[S@](=O)CC(=O)/C=C/[SiH3] conformer 3, 1.33 kcal/mol
C 2.557 -1.492 0.936
S 1.982 -0.401 -0.366
O 3.160 0.348 -0.853
C 1.081 0.751 0.730
C -0.200 0.147 1.252
O -0.227 -0.388 2.345
C -1.418 0.168 0.407
C -1.465 0.581 -0.869
Si -3.022 0.520 -1.890
H 3.087 -2.308 0.451
H 3.234 -0.924 1.571
H 1.710 -1.868 1.506
H 1.741 1.001 1.558
H 0.911 1.626 0.107
H -2.295 -0.227 0.907
H -0.552 0.953 -1.326
H -2.828 -0.378 -3.043
H -3.341 1.871 -2.389
H -4.115 0.022 -1.036

19
C[S@](=O)CC(=O)/C=C/[SiH3] conformer 4, 1.93 kcal/mol
C 0.307 3.213 1.045
S -1.140 2.231 1.444
O -1.157 2.088 2.920
C -0.502 0.640 0.850
C -0.423 0.524 -0.655
O -0.605 1.488 -1.374
C -0.110 -0.797 -1.252
C 0.137 -1.916 -0.555
Si 0.541 -3.540 -1.375
H 0.429 3.248 -0.034
H 1.171 2.774 1.541
H 0.117 4.206 1.443
H 0.472 0.477 1.317
H -1.191 -0.099 1.261
H -0.085 -0.785 -2.336
H 0.099 -1.864 0.529
H 0.501 -3.341 -2.835
H -0.444 -4.561 -0.972
H 1.883 -3.988 -0.960

### C[S@](=O)CC(=O)/C=C\[SiH3]

1: C1-S2-C4-C5 52°; S2-C4-C5-O6 -105°; C4-C5-C7-C8 180°, 0.00
2: C1-S2-C4-C5 -74°; S2-C4-C5-O6 94°; C4-C5-C7-C8 176°, 1.18
3: C1-S2-C4-C5 -178°; S2-C4-C5-O6 110°; C4-C5-C7-C8 -176°, 1.32

19
C[S@](=O)CC(=O)/C=C\[SiH3] conformer 1, 0.00 kcal/mol
C 1.520 -1.541 -1.482
S 1.881 0.165 -1.911
O 2.660 0.739 -0.790
C 0.175 0.806 -1.776
C -0.468 0.468 -0.459
O -1.316 -0.408 -0.394
C -0.013 1.189 0.746
C -0.569 0.915 1.938
Si -1.923 -0.349 2.245
H 2.462 -2.076 -1.566
H 0.791 -1.944 -2.182
H 1.147 -1.594 -0.462
H -0.398 0.378 -2.597
H 0.289 1.882 -1.908
H 0.787 1.907 0.624
H -0.189 1.470 2.790
H -1.463 -1.720 1.967
H -2.210 -0.258 3.695
H -3.164 -0.029 1.521

19
C[S@](=O)CC(=O)/C=C\[SiH3] conformer 2, 1.18 kcal/mol
C -1.255 -0.496 -2.446
S 0.402 0.190 -2.449
O 1.069 -0.296 -3.675
C 1.042 -0.854 -1.087
C 0.499 -0.392 0.237
O -0.503 -0.897 0.717
C 1.182 0.729 0.915
C 0.692 1.222 2.064
Si -0.855 0.607 2.938
H -1.818 0.045 -3.202
H -1.183 -1.549 -2.709
H -1.705 -0.367 -1.464
H 2.121 -0.727 -1.151
H 0.760 -1.884 -1.297
H 2.074 1.131 0.450
H 1.236 2.046 2.513
H -0.713 -0.779 3.410
H -0.989 1.480 4.127
H -2.057 0.790 2.109

19
C[S@](=O)CC(=O)/C=C\[SiH3] conformer 3, 1.32 kcal/mol
C -1.801 -2.175 2.326
S -0.299 -1.390 1.735
O -0.048 -0.233 2.625
C -1.052 -0.724 0.216
C -0.021 0.001 -0.617
O 0.355 -0.471 -1.676
C 0.511 1.284 -0.112
C 1.373 1.988 -0.863
Si 1.997 1.496 -2.564
H -1.564 -2.596 3.300
H -2.098 -2.965 1.639
H -2.578 -1.419 2.425
H -1.840 -0.046 0.549
H -1.455 -1.555 -0.359
H 0.191 1.603 0.872
H 1.734 2.921 -0.441
H 0.903 1.377 -3.541
H 2.860 2.622 -2.991
H 2.831 0.284 -2.523